Deprotonation enthalpies of CC(Cc1ccccc1)C(N)=O (calculated, isolated molecules, 298.15 K, machine-learned potential, ±0.5 kcal/mol)

ion formed: atom | deprotonation enthalpy (kcal/mol)
CC(Cc1ccccc1)C([NH-])=O: N | 357.0
C[C-](Cc1ccccc1)C(N)=O: C | 371.4